Computed bonds broken and formed (isolated molecules, 298.15 K, bond dissociation enthalpies in kcal/mol, ±0.6 kcal/mol)

C=CC(Cl)CCOC + bromine, BrBr -> C=CC(Cl)CBr + COCBr; broken C-C in C=CC(Cl)CCOC 87.5, Br-Br in bromine, BrBr 46.0; formed C-Br in C=CC(Cl)CBr 70.0, C-Br in COCBr 69.3; ΔH 133.5 - 139.3 = -5.8 kcal/mol

C#Cc1cc2ccc(NC(C)=O)cc2o1 + hydrogen chloride, Cl -> chloromethane, CCl + C#Cc1cc2ccc(NC=O)cc2o1; broken C-C in C#Cc1cc2ccc(NC(C)=O)cc2o1 88.0, Cl-H in hydrogen chloride, Cl 103.0; formed C-Cl in chloromethane, CCl 83.6, C-H in C#Cc1cc2ccc(NC=O)cc2o1 94.1; ΔH 191.0 - 177.7 = 13.3 kcal/mol